Conformers, computed (gas phase, atoms numbered as in the SMILES, hydrogens last, from a machine-learned potential, ±0.1 kcal/mol)

**C[Si](C)(C)/C=C/C=N**

conformer: shape | energy above the lowest (kcal/mol)
1: C1-Si2-C5-C6 -59°; C5-C6-C7-N8 180° | 0.00
2: C1-Si2-C5-C6 59°; C5-C6-C7-N8 -180° | 0.77
3: C1-Si2-C5-C6 -120°; C5-C6-C7-N8 1° | 1.66
4: C1-Si2-C5-C6 -122°; C5-C6-C7-N8 22° | 2.17

**C#CC[C@H](C#N)C(C)=O**

1: C2-C3-C4-C5 -62°; C3-C4-C7-C8 170° | 0.00
2: C2-C3-C4-C5 63°; C3-C4-C7-C8 114° | 0.02
3: C2-C3-C4-C5 -169°; C3-C4-C7-C8 -162° | 0.47
4: C2-C3-C4-C5 177°; C3-C4-C7-C8 54° | 0.89